# Electron affinities of radicals (calculated, gas phase, 298.15 K, from a machine-learned potential, ±2 kJ/mol)

radical: anion | electron affinity (kJ/mol)
N#C[CH]Sc1ccccc1: N#C[CH-]Sc1ccccc1 | 209.9
N#CCSc1cncc(C=CC(=O)[C]2CCCOC2)c1: N#CCSc1cncc(C=CC(=O)[C-]2CCCOC2)c1 | 218.8
N#C[CH]Sc1cncc(C=CC(=O)C2CCCOC2)c1: N#C[CH-]Sc1cncc(C=CC(=O)C2CCCOC2)c1 | 244.7
N#C[CH]Sc1nnn[nH]1: N#C[CH-]Sc1nnn[nH]1 | 287.3
N#CCSC1=NN=N[N]1: N#CCSc1nnn[n-]1 | 411.0